Calculated geometry of CC(=O)O[C@@H]1O[C@@H]1c1cccs1, C8H8O3S (gas phase, Å, at the energy minimum):

Rotational constants (GHz): 1.824, 0.516, 0.428

20
C8H8O3S
C 0.229 2.407 -2.590
C -1.598 -0.909 2.959
H -1.803 -1.449 3.876
H 0.171 3.002 -3.488
H -0.489 3.843 -1.087
C 0.618 -1.624 0.168
C 1.111 -0.829 -0.951
C 0.666 0.532 -1.284
C -0.548 -1.636 2.179
O 0.081 -2.588 2.542
S 0.088 1.679 -0.141
O 1.881 -1.028 0.264
C 0.689 1.066 -2.547
H -2.500 -0.805 2.362
H -1.236 0.091 3.189
H 0.601 -2.705 0.160
H 1.506 -1.369 -1.805
H 1.033 0.511 -3.407
O -0.381 -1.055 0.954
C -0.119 2.867 -1.352